Conformers, computed (isolated molecules, atoms numbered as in the SMILES, hydrogens last, machine-learned potential, ±0.004 eV)

C=CO[C@H](/C=C/C(N)=O)C(C)=O

conformer	shape	ΔE (eV)
1	C1-C2-O3-C4 -3°; C2-O3-C4-C5 -169°; O3-C4-C5-C6 -3°; C5-C6-C7-N8 -179°; C6-C7-N8-H19 8°	0.000
2	C1-C2-O3-C4 8°; C2-O3-C4-C5 -83°; O3-C4-C5-C6 -6°; C5-C6-C7-N8 -179°; C6-C7-N8-H19 176°	0.057
3	C1-C2-O3-C4 2°; C2-O3-C4-C5 -73°; O3-C4-C5-C6 171°; C5-C6-C7-N8 -179°; C6-C7-N8-H19 8°	0.081
4	C1-C2-O3-C4 0°; C2-O3-C4-C5 -167°; O3-C4-C5-C6 -10°; C5-C6-C7-N8 178°; C6-C7-N8-H19 -175°	0.113

C1C[C@@H]2NCN[C@H]2[C@H]2CCO[C@@H]2N1

conformer	shape	ΔE (eV)
1	differs in other angles	0.000
2	differs in other angles	0.046
3	differs in other angles	0.073
4	differs in other angles	0.148
5	differs in other angles	0.154